# Calculated tautomeric equilibria (isolated molecules, 298.15 K, from a machine-learned potential, ±0.4 kcal/mol)

{"tautomer_a": "C=C(O)OC=[O+][O-]", "tautomer_b": "CC(=O)OC=[O+][O-]", "delta_h_a_to_b_kcal_per_mol": -13.6, "delta_g_a_to_b_kcal_per_mol": -14.9}
{"tautomer_a": "C=c1ccc(=C[OH+][O-])cc1", "tautomer_b": "Cc1ccc(C=[O+][O-])cc1", "delta_h_a_to_b_kcal_per_mol": -48.3, "delta_g_a_to_b_kcal_per_mol": -48.3}